**Bonds broken and formed (computed, gas phase, 298.15 K, bond dissociation enthalpies in kcal/mol, from a machine-learned potential, ±0.5 kcal/mol)**

C#CC1CCCC1Cl + hydrogen chloride (Cl) -> C#CC1CCCC1(Cl)Cl + hydrogen ([H][H]): ΔH 16.9 kcal/mol
  broken: C-H in C#CC1CCCC1Cl 96.4, Cl-H in hydrogen chloride (Cl) 103.0
  formed: C-Cl in C#CC1CCCC1(Cl)Cl 78.4, H-H in hydrogen ([H][H]) 104.1